# Vibrations of CC(=O)O[C@@H](C)CBr, C5H9BrO2, calculated (isolated molecules, harmonic)

Frequencies (harmonic, cm-1): 41, 47, 88, 140, 177, 198, 240, 318, 403, 433, 524, 610, 637, 678, 842, 881, 913, 988, 1029, 1059, 1074, 1081, 1186, 1227, 1277, 1288, 1367, 1381, 1414, 1427, 1477, 1480, 1487, 1496, 1508, 1796, 3054, 3060, 3067, 3109, 3135, 3143, 3147, 3183, 3183
Zero-point energy: 360.6 kJ/mol
Entropy at 298.15 K (vibrations below 60 cm^-1 counted as 60): 415.2 J/(mol K)
Rotational constants (GHz): 2.138, 0.784, 0.691